Computed enthalpies of homolysis (gas phase, 298.15 K, some bonds left out, ±0.5 kcal/mol)

COc1ccc(C2NC2OC)cc1:

| bond | radicals formed | enthalpy of homolysis (kcal/mol) |
| --- | --- | --- |
| C-O | methyl radical, [CH3] + COC1NC1c1ccc([O])cc1 | 63.1 |
| C-O | COc1ccc(C2[CH]N2)cc1 + methoxy radical, C[O] | 94.8 |
| C-H | COc1ccc([C]2NC2OC)cc1 + hydrogen atom, [H] | 96.3 |
| C-H | [CH2]OC1NC1c1ccc(OC)cc1 + hydrogen atom, [H] | 97.2 |
| C-H | [CH2]Oc1ccc(C2NC2OC)cc1 + hydrogen atom, [H] | 97.4 |
| N-H | COc1ccc(C2[N]C2OC)cc1 + hydrogen atom, [H] | 97.5 |
| C-H | CO[C]1NC1c1ccc(OC)cc1 + hydrogen atom, [H] | 101.8 |
| C-O | methoxy radical, C[O] + COC1NC1c1cc[c]cc1 | 101.8 |
| C-C | COc1cc[c]cc1 + COC1[CH]N1 | 110.7 |
| C-H | COc1[c]cc(C2NC2OC)cc1 + hydrogen atom, [H] | 112.4 |
| C-H | COc1c[c]c(C2NC2OC)cc1 + hydrogen atom, [H] | 112.6 |

COc1ccc(C2NC2S(C)=O)cc1:

| bond | radicals formed | enthalpy of homolysis (kcal/mol) |
| --- | --- | --- |
| C-S | COc1ccc(C2NC2[S]=O)cc1 + methyl radical, [CH3] | 54.8 |
| C-S | COc1ccc(C2[CH]N2)cc1 + C[S]=O | 63.0 |
| C-O | methyl radical, [CH3] + CS(=O)C1NC1c1ccc([O])cc1 | 63.9 |
| C-H | [CH2]Oc1ccc(C2NC2S(C)=O)cc1 + hydrogen atom, [H] | 97.6 |
| C-H | COc1ccc([C]2NC2S(C)=O)cc1 + hydrogen atom, [H] | 98.1 |
| N-H | COc1ccc(C2[N]C2S(C)=O)cc1 + hydrogen atom, [H] | 99.6 |
| C-O | methoxy radical, C[O] + CS(=O)C1NC1c1cc[c]cc1 | 101.9 |
| C-H | COc1ccc(C2N[C]2S(C)=O)cc1 + hydrogen atom, [H] | 102.8 |
| C-H | [CH2]S(=O)C1NC1c1ccc(OC)cc1 + hydrogen atom, [H] | 102.9 |
| C-C | COc1cc[c]cc1 + CS(=O)C1[CH]N1 | 112.0 |
| C-H | COc1[c]cc(C2NC2S(C)=O)cc1 + hydrogen atom, [H] | 112.4 |
| C-H | COc1c[c]c(C2NC2S(C)=O)cc1 + hydrogen atom, [H] | 114.5 |

COc1ccc(C2NC2c2ccc(Cl)cc2)cc1:

| bond | radicals formed | enthalpy of homolysis (kcal/mol) |
| --- | --- | --- |
| C-O | methyl radical, [CH3] + [O]c1ccc(C2NC2c2ccc(Cl)cc2)cc1 | 63.7 |
| C-H | COc1ccc(C2N[C]2c2ccc(Cl)cc2)cc1 + hydrogen atom, [H] | 95.5 |
| N-H | COc1ccc(C2[N]C2c2ccc(Cl)cc2)cc1 + hydrogen atom, [H] | 95.5 |
| C-H | COc1ccc([C]2NC2c2ccc(Cl)cc2)cc1 + hydrogen atom, [H] | 96.1 |
| C-Cl | COc1ccc(C2NC2c2cc[c]cc2)cc1 + chlorine atom, [Cl] | 97.4 |
| C-H | [CH2]Oc1ccc(C2NC2c2ccc(Cl)cc2)cc1 + hydrogen atom, [H] | 97.6 |
| C-O | methoxy radical, C[O] + Clc1ccc(C2NC2c2cc[c]cc2)cc1 | 102.0 |
| C-C | COc1cc[c]cc1 + Clc1ccc(C2[CH]N2)cc1 | 111.1 |
| C-C | COc1ccc(C2[CH]N2)cc1 + Clc1cc[c]cc1 | 111.6 |
| C-H | COc1[c]cc(C2NC2c2ccc(Cl)cc2)cc1 + hydrogen atom, [H] | 112.5 |
| C-H | COc1c[c]c(C2NC2c2ccc(Cl)cc2)cc1 + hydrogen atom, [H] | 113.0 |
| C-H | COc1ccc(C2NC2c2[c]cc(Cl)cc2)cc1 + hydrogen atom, [H] | 113.6 |
| C-H | COc1ccc(C2NC2c2c[c]c(Cl)cc2)cc1 + hydrogen atom, [H] | 114.2 |

CP(C)C1NC1C(F)(F)F:

| bond | radicals formed | enthalpy of homolysis (kcal/mol) |
| --- | --- | --- |
| C-P | methyl radical, [CH3] + C[P]C1NC1C(F)(F)F | 75.2 |
| C-P | C[P]C + FC(F)(F)C1[CH]N1 | 80.1 |
| N-H | CP(C)C1[N]C1C(F)(F)F + hydrogen atom, [H] | 95.7 |
| C-H | [CH2]P(C)C1NC1C(F)(F)F + hydrogen atom, [H] | 98.2 |
| C-H | CP(C)[C]1NC1C(F)(F)F + hydrogen atom, [H] | 99.3 |
| C-C | CP(C)C1[CH]N1 + F[C](F)F | 104.8 |
| C-H | CP(C)C1N[C]1C(F)(F)F + hydrogen atom, [H] | 106.1 |
| C-F | CP(C)C1NC1[C](F)F + fluorine atom, [F] | 126.4 |

CS(=O)(=O)C1NC1C=O:

| bond | radicals formed | enthalpy of homolysis (kcal/mol) |
| --- | --- | --- |
| C-S | methyl radical, [CH3] + O=CC1NC1[S](=O)=O | 73.6 |
| C-S | C[S](=O)=O + O=CC1[CH]N1 | 75.1 |
| C-C | CS(=O)(=O)C1[CH]N1 + formyl radical, [CH]=O | 89.9 |
| C-H | CS(=O)(=O)C1NC1[C]=O + hydrogen atom, [H] | 92.3 |
| N-H | CS(=O)(=O)C1[N]C1C=O + hydrogen atom, [H] | 98.0 |
| C-H | CS(=O)(=O)C1N[C]1C=O + hydrogen atom, [H] | 98.8 |
| C-H | [CH2]S(=O)(=O)C1NC1C=O + hydrogen atom, [H] | 104.6 |
| C-H | CS(=O)(=O)[C]1NC1C=O + hydrogen atom, [H] | 105.4 |

CS(=O)(=O)C1NC1c1ccc(C(F)(F)F)cc1:

| bond | radicals formed | enthalpy of homolysis (kcal/mol) |
| --- | --- | --- |
| C-S | methyl radical, [CH3] + O=[S](=O)C1NC1c1ccc(C(F)(F)F)cc1 | 73.3 |
| C-S | C[S](=O)=O + FC(F)(F)c1ccc(C2[CH]N2)cc1 | 77.8 |
| N-H | CS(=O)(=O)C1[N]C1c1ccc(C(F)(F)F)cc1 + hydrogen atom, [H] | 97.3 |
| C-H | CS(=O)(=O)C1N[C]1c1ccc(C(F)(F)F)cc1 + hydrogen atom, [H] | 97.8 |
| C-H | [CH2]S(=O)(=O)C1NC1c1ccc(C(F)(F)F)cc1 + hydrogen atom, [H] | 104.7 |
| C-H | CS(=O)(=O)[C]1NC1c1ccc(C(F)(F)F)cc1 + hydrogen atom, [H] | 105.5 |
| C-C | CS(=O)(=O)C1NC1c1cc[c]cc1 + F[C](F)F | 110.7 |
| C-C | CS(=O)(=O)C1[CH]N1 + FC(F)(F)c1cc[c]cc1 | 111.5 |
| C-H | CS(=O)(=O)C1NC1c1[c]cc(C(F)(F)F)cc1 + hydrogen atom, [H] | 113.9 |
| C-H | CS(=O)(=O)C1NC1c1c[c]c(C(F)(F)F)cc1 + hydrogen atom, [H] | 114.3 |
| C-F | CS(=O)(=O)C1NC1c1ccc([C](F)F)cc1 + fluorine atom, [F] | 119.0 |

CS(=O)C1NC1[N+](=O)[O-]:

| bond | radicals formed | enthalpy of homolysis (kcal/mol) |
| --- | --- | --- |
| C-S | methyl radical, [CH3] + O=[S]C1NC1[N+](=O)[O-] | 55.9 |
| C-S | C[S]=O + O=[N+]([O-])C1[CH]N1 | 58.3 |
| C-N | CS(=O)C1[CH]N1 + O=[N+][O-] | 64.7 |
| N-H | CS(=O)C1[N]C1[N+](=O)[O-] + hydrogen atom, [H] | 99.2 |
| C-H | [CH2]S(=O)C1NC1[N+](=O)[O-] + hydrogen atom, [H] | 102.8 |
| C-H | CS(=O)[C]1NC1[N+](=O)[O-] + hydrogen atom, [H] | 103.8 |
| C-H | CS(=O)C1N[C]1[N+](=O)[O-] + hydrogen atom, [H] | 107.7 |

CSC1NC1C:

| bond | radicals formed | enthalpy of homolysis (kcal/mol) |
| --- | --- | --- |
| C-S | methyl radical, [CH3] + CC1NC1[S] | 70.2 |
| C-S | C[S] + CC1[CH]N1 | 80.0 |
| C-H | [CH2]SC1NC1C + hydrogen atom, [H] | 94.5 |
| N-H | CSC1[N]C1C + hydrogen atom, [H] | 95.4 |
| C-C | CSC1[CH]N1 + methyl radical, [CH3] | 96.6 |
| C-H | CS[C]1NC1C + hydrogen atom, [H] | 99.6 |
| C-H | [CH2]C1NC1SC + hydrogen atom, [H] | 99.9 |
| C-H | CSC1N[C]1C + hydrogen atom, [H] | 104.0 |